**Calculated proton affinities (isolated molecules, 298.15 K, machine-learned potential, ±0.5 kcal/mol)**

CC(C)CC(=O)Cc1ccc(F)cc1:

| ion formed | atom | proton affinity (kcal/mol) |
| --- | --- | --- |
| CC(C)CC(=[OH+])Cc1ccc(F)cc1 | O | 204.7 |

CC(=O)NCC(=O)S:

| ion formed | atom | proton affinity (kcal/mol) |
| --- | --- | --- |
| CC(=[OH+])NCC(=O)S | O | 213.0 |

CSC1CCC(O)CC1:

| ion formed | atom | proton affinity (kcal/mol) |
| --- | --- | --- |
| C[SH+]C1CCC(O)CC1 | S | 207.4 |
| CSC1CCC([OH2+])CC1 | O | 205.7 |

NC(=O)c1ccc(Cl)o1:

| ion formed | atom | proton affinity (kcal/mol) |
| --- | --- | --- |
| NC(=[OH+])c1ccc(Cl)o1 | O | 209.1 |

CSc1cccc(OCS)c1:

| ion formed | atom | proton affinity (kcal/mol) |
| --- | --- | --- |
| C[SH+]c1cccc(OCS)c1 | S | 202.5 |
| CSc1cccc(OC[SH2+])c1 | S | 190.8 |
| CSc1cccc([OH+]CS)c1 | O | 190.7 |

CC(=O)Nc1cc(CC#N)[nH]n1:

| ion formed | atom | proton affinity (kcal/mol) |
| --- | --- | --- |
| CC(=O)Nc1cc(CC#N)[nH][nH+]1 | N | 220.4 |
| CC(=[OH+])Nc1cc(CC#N)[nH]n1 | O | 209.7 |
| CC(=O)Nc1cc(CC#[NH+])[nH]n1 | N | 186.7 |

N#CC(N)(F)Cc1ccncc1:

| ion formed | atom | proton affinity (kcal/mol) |
| --- | --- | --- |
| N#CC(N)(F)Cc1cc[nH+]cc1 | N | 223.3 |
| N#CC([NH3+])(F)Cc1ccncc1 | N | 192.3 |
| [NH+]#CC(N)(F)Cc1ccncc1 | N | 183.2 |